## Conformers, calculated (gas phase, atoms numbered as in the SMILES, hydrogens last, ±0.004 eV)

### CC(=O)N[C@H]1C[C@@H](CN)CC[C@@H]1OC(C)=O

| conformer | shape | relative energy (eV) |
| --- | --- | --- |
| 1 | C1-C2-N4-C5 -179°; C2-N4-C5-C6 79°; C6-C7-C8-N9 -174°; C7-C8-N9-H27 -172°; C11-C12-O13-C14 146°; N4 on C5 equatorial; C8 on C7 equatorial; O13 on C12 equatorial; hydrogen bond N4-H···O16 2.11 Å | 0.000 |
| 2 | C1-C2-N4-C5 180°; C2-N4-C5-C6 78°; C6-C7-C8-N9 -62°; C7-C8-N9-H27 -56°; C11-C12-O13-C14 146°; N4 on C5 equatorial; C8 on C7 equatorial; O13 on C12 equatorial; hydrogen bond N4-H···O16 2.12 Å | 0.006 |
| 3 | C1-C2-N4-C5 -179°; C2-N4-C5-C6 79°; C6-C7-C8-N9 -175°; C7-C8-N9-H27 -61°; C11-C12-O13-C14 146°; N4 on C5 equatorial; C8 on C7 equatorial; O13 on C12 equatorial; hydrogen bond N4-H···O16 2.13 Å | 0.018 |
| 4 | C1-C2-N4-C5 177°; C2-N4-C5-C6 86°; C6-C7-C8-N9 -60°; C7-C8-N9-H27 -66°; C11-C12-O13-C14 146°; N4 on C5 equatorial; C8 on C7 equatorial; O13 on C12 equatorial; hydrogen bond N4-H···O16 2.16 Å | 0.031 |
| 5 | C1-C2-N4-C5 177°; C2-N4-C5-C6 82°; C6-C7-C8-N9 64°; C7-C8-N9-H27 -163°; C11-C12-O13-C14 146°; N4 on C5 equatorial; C8 on C7 equatorial; O13 on C12 equatorial; hydrogen bond N4-H···O16 2.15 Å | 0.032 |

### CC(=O)N[C@H]1C[C@H](CO)CC[C@@H]1CN

| conformer | shape | relative energy (eV) |
| --- | --- | --- |
| 1 | C1-C2-N4-C5 172°; C2-N4-C5-C6 76°; C6-C7-C8-O9 175°; C7-C8-O9-H25 -66°; C11-C12-C13-N14 157°; N4 on C5 equatorial; C8 on C7 axial; C13 on C12 equatorial; hydrogen bond N4-H···N14 2.07 Å | 0.000 |
| 2 | C1-C2-N4-C5 -180°; C2-N4-C5-C6 134°; C6-C7-C8-O9 176°; C7-C8-O9-H25 -63°; C11-C12-C13-N14 -64°; N4 on C5 equatorial; C8 on C7 axial; C13 on C12 equatorial; hydrogen bond N14-H···O3 2.18 Å | 0.033 |
| 3 | C1-C2-N4-C5 -179°; C2-N4-C5-C6 80°; C6-C7-C8-O9 175°; C7-C8-O9-H25 180°; C11-C12-C13-N14 63°; N4 on C5 axial; C8 on C7 equatorial; C13 on C12 axial | 0.121 |
| 4 | C1-C2-N4-C5 -176°; C2-N4-C5-C6 -66°; C6-C7-C8-O9 175°; C7-C8-O9-H25 -179°; C11-C12-C13-N14 -69°; N4 on C5 equatorial; C8 on C7 axial; C13 on C12 equatorial | 0.124 |
| 5 | C1-C2-N4-C5 180°; C2-N4-C5-C6 156°; C6-C7-C8-O9 -60°; C7-C8-O9-H25 -179°; C11-C12-C13-N14 172°; N4 on C5 axial; C8 on C7 equatorial; C13 on C12 axial | 0.134 |

### CC(=O)N[C@H]1C[C@@H](CO)CC[C@H]1CN

| conformer | shape | relative energy (eV) |
| --- | --- | --- |
| 1 | C1-C2-N4-C5 -177°; C2-N4-C5-C6 135°; C6-C7-C8-O9 75°; C7-C8-O9-H25 73°; C11-C12-C13-N14 -174°; N4 on C5 axial; C8 on C7 axial; C13 on C12 equatorial; hydrogen bond N4-H···O9 1.91 Å; hydrogen bond N14-H···O3 2.10 Å | 0.000 |
| 2 | C1-C2-N4-C5 179°; C2-N4-C5-C6 135°; C6-C7-C8-O9 -165°; C7-C8-O9-H25 62°; C11-C12-C13-N14 -173°; N4 on C5 axial; C8 on C7 axial; C13 on C12 equatorial; hydrogen bond N14-H···O3 2.12 Å | 0.120 |
| 3 | C1-C2-N4-C5 178°; C2-N4-C5-C6 158°; C6-C7-C8-O9 -177°; C7-C8-O9-H25 65°; C11-C12-C13-N14 -65°; N4 on C5 equatorial; C8 on C7 equatorial; C13 on C12 axial | 0.169 |
| 4 | C1-C2-N4-C5 179°; C2-N4-C5-C6 157°; C6-C7-C8-O9 -173°; C7-C8-O9-H25 -69°; C11-C12-C13-N14 -66°; N4 on C5 equatorial; C8 on C7 equatorial; C13 on C12 axial | 0.172 |
| 5 | C1-C2-N4-C5 -174°; C2-N4-C5-C6 86°; C6-C7-C8-O9 62°; C7-C8-O9-H25 -179°; C11-C12-C13-N14 -62°; N4 on C5 equatorial; C8 on C7 equatorial; C13 on C12 axial | 0.180 |

### CC(=O)N[C@H]1C[C@H](S(C)(=O)=O)CC[C@H]1C=O

| conformer | shape | relative energy (eV) |
| --- | --- | --- |
| 1 | C1-C2-N4-C5 175°; C2-N4-C5-C6 72°; C6-C7-S8-C9 64°; C13-C14-C15-O16 28°; N4 on C5 axial; S8 on C7 equatorial; C15 on C14 equatorial | 0.000 |
| 2 | C1-C2-N4-C5 174°; C2-N4-C5-C6 150°; C6-C7-S8-C9 65°; C13-C14-C15-O16 123°; N4 on C5 equatorial; S8 on C7 axial; C15 on C14 axial | 0.039 |
| 3 | C1-C2-N4-C5 171°; C2-N4-C5-C6 144°; C6-C7-S8-C9 63°; C13-C14-C15-O16 11°; N4 on C5 axial; S8 on C7 equatorial; C15 on C14 equatorial | 0.047 |
| 4 | C1-C2-N4-C5 175°; C2-N4-C5-C6 82°; C6-C7-S8-C9 173°; C13-C14-C15-O16 8°; N4 on C5 axial; S8 on C7 equatorial; C15 on C14 equatorial | 0.055 |
| 5 | C1-C2-N4-C5 -171°; C2-N4-C5-C6 145°; C6-C7-S8-C9 177°; C13-C14-C15-O16 -110°; N4 on C5 axial; S8 on C7 equatorial; C15 on C14 equatorial | 0.151 |

### CC(=O)N[C@H]1C[C@H](S(C)(=O)=O)CC[C@@H]1C=O

| conformer | shape | relative energy (eV) |
| --- | --- | --- |
| 1 | C1-C2-N4-C5 -172°; C2-N4-C5-C6 -66°; C6-C7-S8-C9 169°; C13-C14-C15-O16 -118°; N4 on C5 equatorial; S8 on C7 axial; C15 on C14 equatorial | 0.000 |
| 2 | C1-C2-N4-C5 -175°; C2-N4-C5-C6 163°; C6-C7-S8-C9 -179°; C13-C14-C15-O16 8°; N4 on C5 axial; S8 on C7 equatorial; C15 on C14 axial | 0.029 |
| 3 | C1-C2-N4-C5 -172°; C2-N4-C5-C6 167°; C6-C7-S8-C9 175°; C13-C14-C15-O16 -128°; N4 on C5 axial; S8 on C7 equatorial; C15 on C14 axial | 0.047 |
| 4 | C1-C2-N4-C5 177°; C2-N4-C5-C6 74°; C6-C7-S8-C9 63°; C13-C14-C15-O16 13°; N4 on C5 axial; S8 on C7 equatorial; C15 on C14 axial | 0.050 |
| 5 | C1-C2-N4-C5 -173°; C2-N4-C5-C6 -55°; C6-C7-S8-C9 70°; C13-C14-C15-O16 -120° | 0.077 |

### CC(=O)N[C@H]1C[C@@H](S(C)(=O)=O)CC[C@@H]1C=O

| conformer | shape | relative energy (eV) |
| --- | --- | --- |
| 1 | C1-C2-N4-C5 174°; C2-N4-C5-C6 149°; C6-C7-S8-C9 -175°; C13-C14-C15-O16 125°; N4 on C5 equatorial; S8 on C7 equatorial; C15 on C14 equatorial | 0.000 |
| 2 | C1-C2-N4-C5 -171°; C2-N4-C5-C6 -67°; C6-C7-S8-C9 -58°; C13-C14-C15-O16 -114°; N4 on C5 equatorial; S8 on C7 equatorial; C15 on C14 equatorial | 0.005 |
| 3 | C1-C2-N4-C5 -178°; C2-N4-C5-C6 163°; C6-C7-S8-C9 -67°; C13-C14-C15-O16 -11°; hydrogen bond N4-H···O10 1.94 Å | 0.044 |
| 4 | C1-C2-N4-C5 174°; C2-N4-C5-C6 80°; C6-C7-S8-C9 60°; C13-C14-C15-O16 143°; N4 on C5 equatorial; S8 on C7 equatorial; C15 on C14 equatorial | 0.053 |
| 5 | C1-C2-N4-C5 -173°; C2-N4-C5-C6 -62°; C6-C7-S8-C9 -53°; C13-C14-C15-O16 -127° | 0.163 |